Conformers, computed (gas phase, atoms numbered as in the SMILES, hydrogens last, from a machine-learned potential, ±0.4 kJ/mol)

O=S(=O)(c1cnncn1)[C@@]12OCCC[C@H]1COCO2:

| conformer | shape | energy above the lowest (kJ/mol) |
| --- | --- | --- |
| 1 | O1-S2-C4-C5 155°; O1-S2-C10-O11 178°; S2 on C10 axial; O19 on C10 equatorial; C16 on C15 equatorial; S2 on C10 axial; O11 on C10 equatorial; C14 on C15 equatorial | 0.00 |
| 2 | O1-S2-C4-C5 -152°; O1-S2-C10-O11 -65°; S2 on C10 axial; O19 on C10 equatorial; C16 on C15 equatorial; S2 on C10 axial; O11 on C10 equatorial; C14 on C15 equatorial | 0.59 |

O=S(=O)(c1cnns1)c1cccnc1/C=N/c1nncs1:

| conformer | shape | energy above the lowest (kJ/mol) |
| --- | --- | --- |
| 1 | O1-S2-C4-C5 150°; O1-S2-C9-C10 2°; N13-C14-C15-N16 32°; C15-N16-C17-N18 -31° | 0.00 |
| 2 | O1-S2-C4-C5 105°; O1-S2-C9-C10 2°; N13-C14-C15-N16 155°; C15-N16-C17-N18 -20° | 0.81 |
| 3 | O1-S2-C4-C5 -73°; O1-S2-C9-C10 3°; N13-C14-C15-N16 154°; C15-N16-C17-N18 23° | 2.82 |
| 4 | O1-S2-C4-C5 -165°; O1-S2-C9-C10 -18°; N13-C14-C15-N16 -144°; C15-N16-C17-N18 -34° | 5.90 |

O=S(=O)(c1cnns1)c1ncccc1CO:

| conformer | shape | energy above the lowest (kJ/mol) |
| --- | --- | --- |
| 1 | O1-S2-C4-C5 15°; O1-S2-C9-N10 -130°; C13-C14-C15-O16 94°; C14-C15-O16-H23 75°; hydrogen bond O16-H···O1 2.04 Å | 0.00 |
| 2 | O1-S2-C4-C5 -145°; O1-S2-C9-N10 -127°; C13-C14-C15-O16 93°; C14-C15-O16-H23 74°; hydrogen bond O16-H···O1 2.04 Å | 0.32 |
| 3 | O1-S2-C4-C5 -128°; O1-S2-C9-N10 -61°; C13-C14-C15-O16 115°; C14-C15-O16-H23 85°; hydrogen bond O16-H···O3 2.05 Å | 3.20 |
| 4 | O1-S2-C4-C5 5°; O1-S2-C9-N10 -151°; C13-C14-C15-O16 -6°; C14-C15-O16-H23 180° | 6.58 |
| 5 | O1-S2-C4-C5 144°; O1-S2-C9-N10 129°; C13-C14-C15-O16 8°; C14-C15-O16-H23 -177° | 7.42 |

O=S(=O)(c1cnoc1)[C@@H]1C[C@H]2CC[C@@H]2CN1:

| conformer | shape | energy above the lowest (kJ/mol) |
| --- | --- | --- |
| 1 | O1-S2-C4-C5 -157°; O1-S2-C9-C10 -178°; S2 on C9 axial; C12 on C11 equatorial; C13 on C14 equatorial | 0.00 |
| 2 | O1-S2-C4-C5 26°; O1-S2-C9-C10 70°; S2 on C9 axial; C12 on C11 equatorial; C13 on C14 equatorial | 1.09 |
| 3 | O1-S2-C4-C5 -159°; O1-S2-C9-C10 -61°; S2 on C9 axial; C12 on C11 equatorial; C13 on C14 equatorial | 4.43 |
| 4 | O1-S2-C4-C5 172°; O1-S2-C9-C10 -57° | 8.64 |
| 5 | O1-S2-C4-C5 -176°; O1-S2-C9-C10 -56° | 12.46 |